# Electron affinities of radicals (computed, isolated molecules, 298.15 K, from a machine-learned potential, ±0.6 kcal/mol)

{"radical": "Cc1cccc(C(=O)[N]C2CCNCC(C(C)(C)C)C2)c1", "anion": "Cc1cccc(C(=O)[N-]C2CCNCC(C(C)(C)C)C2)c1", "electron_affinity_kcal_per_mol": 70.2}
{"radical": "Cc1cccc(C(=O)NC2CC[N]CC(C(C)(C)C)C2)c1", "anion": "Cc1cccc(C(=O)NC2CC[N-]CC(C(C)(C)C)C2)c1", "electron_affinity_kcal_per_mol": 26.6}
{"radical": "Cc1cccc(N(C=N[O])OC(F)F)c1", "anion": "Cc1cccc(N(C=N[O-])OC(F)F)c1", "electron_affinity_kcal_per_mol": 56.0}
{"radical": "Cc1cccc([N]C(=O)C2OCCCC3CCCC32)c1", "anion": "Cc1cccc([N-]C(=O)C2OCCCC3CCCC32)c1", "electron_affinity_kcal_per_mol": 64.8}
{"radical": "Cc1cccc(NC(=O)[C]2OCCCC3CCCC23)c1", "anion": "Cc1cccc(NC(=O)[C-]2OCCCC3CCCC23)c1", "electron_affinity_kcal_per_mol": 35.6}
{"radical": "Cc1cccc([N]N)c1", "anion": "Cc1cccc([N-]N)c1", "electron_affinity_kcal_per_mol": 26.4}
{"radical": "Cc1cccc(N[NH])c1", "anion": "Cc1cccc(N[NH-])c1", "electron_affinity_kcal_per_mol": 12.6}
{"radical": "Cc1cccc(P(C)C(C)[O])c1C(C)C", "anion": "Cc1cccc(P(C)C(C)[O-])c1C(C)C", "electron_affinity_kcal_per_mol": 49.3}
{"radical": "Cc1cccc2c1N(C(C)C1=NC=N[N]1)CN2", "anion": "Cc1cccc2c1N(C(C)c1ncn[n-]1)CN2", "electron_affinity_kcal_per_mol": 78.6}
{"radical": "Cc1cccc2c1N(C(C)c1ncn[nH]1)C[N]2", "anion": "Cc1cccc2c1N(C(C)c1ncn[nH]1)C[N-]2", "electron_affinity_kcal_per_mol": 46.3}